Electron affinities of radicals, computed (gas phase, 298.15 K, ±0.02 eV)

{"radical": "[CH2]C(=O)NC1CCN(C#N)CC1", "anion": "[CH2-]C(=O)NC1CCN(C#N)CC1", "electron_affinity_ev": 1.937}
{"radical": "CC(=O)[N]C1CCN(C#N)CC1", "anion": "CC(=O)[N-]C1CCN(C#N)CC1", "electron_affinity_ev": 3.177}
{"radical": "C=CC(=O)[CH]C(F)F", "anion": "C=CC(=O)[CH-]C(F)F", "electron_affinity_ev": 2.740}